A distorted molecule, computed positions (Å) and forces (kJ/mol/Å, ±0.9). Atoms in the order of the SMILES, hydrogens last

**CC(=O)Cc1ccc(C(C)C)cc1**

Energy above the relaxed shape: 592.6 kJ/mol

atom x y z Fx Fy Fz
C1 -1.305 -2.197 -3.025 -363.7 4.6 -322.7
C2 -1.371 -3.027 -1.821 -143.6 528.1 102.6
O3 -0.975 -4.114 -1.651 90.9 -278.3 4.1
C4 -2.008 -2.153 -0.694 -440.2 -323.3 -23.7
C5 -1.209 -1.131 -0.067 614.1 -1823.1 166.9
C6 -1.381 0.006 -0.193 -617.4 2082.9 -278.0
C7 -0.573 1.085 0.271 237.7 -352.8 14.8
C8 0.652 0.664 0.727 115.3 374.8 282.6
C9 1.638 1.775 1.434 232.6 -505.6 -103.5
C10 2.141 2.597 0.339 106.5 501.4 445.3
C11 1.182 2.468 2.603 -674.8 -154.6 202.6
C12 1.016 -0.642 0.844 -251.9 -341.7 -111.2
C13 0.131 -1.667 0.442 -40.0 145.4 11.7
H14 -1.088 -1.159 -3.024 56.9 82.1 108.6
H15 -2.388 -2.094 -3.653 225.3 -74.2 197.6
H16 -0.724 -2.653 -3.735 163.7 -101.8 -176.8
H17 -3.053 -1.706 -1.064 219.4 -84.0 46.2
H18 -2.308 -3.032 -0.045 19.7 129.9 25.2
H19 -2.389 0.565 -0.705 217.5 -224.1 111.1
H20 -0.651 2.103 0.211 -130.4 213.9 -38.6
H21 2.615 1.220 1.829 -191.2 28.8 -81.7
H22 2.536 2.115 -0.418 193.2 -234.3 -341.3
H23 1.319 3.161 0.042 -119.5 135.9 -108.3
H24 2.939 3.394 0.809 -164.6 -171.3 -132.8
H25 0.236 3.081 2.482 61.7 -46.8 -69.8
H26 0.734 1.798 3.469 149.4 81.5 -155.7
H27 1.770 3.171 2.982 313.4 238.5 157.2
H28 1.876 -0.959 1.307 210.9 -24.3 79.8
H29 0.437 -2.778 0.498 -90.7 192.6 -12.4